## Deprotonation enthalpies, calculated (isolated molecules, 298.15 K, ±0.5 kcal/mol)

### CC(=O)NCF

ion formed: atom; deprotonation enthalpy (kcal/mol)
- CC(=O)[N-]CF: N; 353.5
- [CH2-]C(=O)NCF: C; 368.8

### CC(=O)NCN(C)C

- CC(=O)[N-]CN(C)C: N; 358.1
- [CH2-]C(=O)NCN(C)C: C; 374.6

### CC(=O)NC[SiH3]

- CC(=O)[N-]C[SiH3]: N; 354.6
- [CH2-]C(=O)NC[SiH3]: C; 373.6

### CC(C)CC(=O)NCO

- CC(C)CC(=O)[N-]CO: N; 351.9
- CC(C)CC(=O)NC[O-]: O; 362.9
- CC(C)[CH-]C(=O)NCO: C; 366.6

### CC(C)CNC(=O)CN

- CC(C)C[N-]C(=O)CN: N; 357.3
- CC(C)CNC(=O)[CH-]N: C; 376.8
- CC(C)CNC(=O)C[NH-]: N; 378.7

### CC(C)CNC(=O)CO

- CC(C)C[N-]C(=O)CO: N; 350.4
- CC(C)CNC(=O)C[O-]: O; 359.5
- CC(C)CNC(=O)[CH-]O: C; 374.5

### CC(C)CNC(=O)CS

- CC(C)CNC(=O)C[S-]: S; 339.6
- CC(C)C[N-]C(=O)CS: N; 351.7
- CC(C)CNC(=O)[CH-]S: C; 361.9

### CCC(=O)NC

- CCC(=O)[N-]C: N; 361.2
- C[CH-]C(=O)NC: C; 378.3